# Bond lengths and angles (calculated, isolated molecules, atoms numbered as in the SMILES, hydrogens last)

## OCC[C@@H]1C[C@@H]2[C@@H](CCC[C@@H]2/C=N\O)C[C@@H]1F

bond     length (Å)
O1-C2    1.418
C2-C3    1.525
C3-C4    1.533
C4-C5    1.537
C5-C6    1.533
C6-C7    1.538
C7-C8    1.531
C8-C9    1.523
C9-C10   1.523
C10-C11  1.528
C11-C12  1.499
C12=N13  1.276
N13-O14  1.407
C7-C15   1.534
C15-C16  1.511
C16-F17  1.407
C16-C4   1.519
C11-C6   1.544
O1-H18   0.960
C2-H19   1.091
C2-H20   1.089
C3-H21   1.092
C3-H22   1.093
C4-H23   1.092
C5-H24   1.093
C5-H25   1.092
C6-H26   1.091
C7-H27   1.095
C8-H28   1.093
C8-H29   1.092
C9-H30   1.094
C9-H31   1.090
C10-H32  1.094
C10-H33  1.092
C11-H34  1.094
C12-H35  1.084
O14-H36  0.959
C15-H37  1.092
C15-H38  1.091
C16-H39  1.091

angle      value (degrees)
O1-C2-C3   113.0
C2-C3-C4   116.1
C3-C4-C5   110.9
C3-C4-C16  116.1
C5-C4-C16  106.7
C4-C5-C6   112.4
C5-C6-C7   111.8
C5-C6-C11  113.2
C7-C6-C11  110.1
C6-C7-C8   112.1
C6-C7-C15  110.6
C8-C7-C15  112.0
C7-C8-C9   111.4
C8-C9-C10  110.7

## OCC[C@@H]1C[C@@H]2[C@@H](CCC[C@H]2/C=N/O)C[C@@H]1F

bond     length (Å)
O1-C2    1.425
C2-C3    1.513
C3-C4    1.528
C4-C5    1.528
C5-C6    1.529
C6-C7    1.535
C7-C8    1.528
C8-C9    1.525
C9-C10   1.524
C10-C11  1.533
C11-C12  1.492
C12=N13  1.273
N13-O14  1.407
C7-C15   1.529
C15-C16  1.514
C16-F17  1.407
C16-C4   1.518
C11-C6   1.539
O1-H18   0.958
C2-H19   1.094
C2-H20   1.093
C3-H21   1.092
C3-H22   1.092
C4-H23   1.093
C5-H24   1.093
C5-H25   1.092
C6-H26   1.097
C7-H27   1.094
C8-H28   1.092
C8-H29   1.094
C9-H30   1.093
C9-H31   1.091
C10-H32  1.091
C10-H33  1.096
C11-H34  1.092
C12-H35  1.090
O14-H36  0.959
C15-H37  1.092
C15-H38  1.092
C16-H39  1.090

angle      value (degrees)
O1-C2-C3   108.3
C2-C3-C4   114.5
C3-C4-C5   110.1
C3-C4-C16  112.7
C5-C4-C16  110.4
C4-C5-C6   113.3
C5-C6-C7   109.9
C5-C6-C11  113.1
C7-C6-C11  111.6
C6-C7-C8   111.3
C6-C7-C15  111.1
C8-C7-C15  112.0
C7-C8-C9   112.5
C8-C9-C10  110.8

## OCC[C@@H]1C[C@@H]2[C@H](C[C@@H]2Oc2nncnc2O)C[C@@H]1Cl

bond      length (Å)
O1-C2     1.422
C2-C3     1.514
C3-C4     1.534
C4-C5     1.551
C5-C6     1.508
C6-C7     1.527
C7-C8     1.546
C8-C9     1.547
C9-O10    1.440
O10-C11   1.345
C11:N12   1.300
N12:N13   1.356
N13:C14   1.312
C14:N15   1.354
N15:C16   1.297
C16-O17   1.334
C7-C18    1.510
C18-C19   1.535
C19-Cl20  1.798
C19-C4    1.544
C9-C6     1.542
C16:C11   1.423
O1-H21    0.958
C2-H22    1.093
C2-H23    1.094
C3-H24    1.089
C3-H25    1.092
C4-H26    1.090
C5-H27    1.094
C5-H28    1.088
C6-H29    1.095
C7-H30    1.095
C8-H31    1.089
C8-H32    1.087
C9-H33    1.086
C14-H34   1.080
O17-H35   0.965
C18-H36   1.092
C18-H37   1.090
C19-H38   1.090

angle      value (degrees)
O1-C2-C3   108.0
C2-C3-C4   113.9
C3-C4-C5   112.9
C3-C4-C19  112.0
C5-C4-C19  110.1
C4-C5-C6   106.2
C5-C6-C7   111.9
C5-C6-C9   132.3
C7-C6-C9   87.7
C6-C7-C8   87.8
C6-C7-C18  112.1
C8-C7-C18  131.6
C7-C8-C9   86.9
C8-C9-O10  107.9

## OCC[C@@H]1C[C@@H]2[C@H](C[C@H]1Cl)C[C@@H]2Oc1nncnc1O

bond     length (Å)
O1-C2    1.418
C2-C3    1.519
C3-C4    1.531
C4-C5    1.529
C5-C6    1.524
C6-C7    1.557
C7-C8    1.521
C8-C9    1.524
C9-Cl10  1.808
C7-C11   1.550
C11-C12  1.526
C12-O13  1.431
O13-C14  1.332
C14:N15  1.306
N15:N16  1.356
N16:C17  1.309
C17:N18  1.355
N18:C19  1.299
C19-O20  1.332
C9-C4    1.528
C19:C14  1.425
C12-C6   1.541
O1-H21   0.959
C2-H22   1.088
C2-H23   1.095
C3-H24   1.091
C3-H25   1.095
C4-H26   1.093
C5-H27   1.091
C5-H28   1.091
C6-H29   1.088
C7-H30   1.091
C8-H31   1.093
C8-H32   1.090
C9-H33   1.088
C11-H34  1.087
C11-H35  1.087
C12-H36  1.089
C17-H37  1.080
O20-H38  0.966

angle       value (degrees)
O1-C2-C3    112.1
C2-C3-C4    113.0
C3-C4-C5    113.3
C3-C4-C9    109.4
C5-C4-C9    110.1
C4-C5-C6    112.1
C5-C6-C7    112.2
C5-C6-C12   112.9
C7-C6-C12   86.2
C6-C7-C8    118.7
C6-C7-C11   88.4
C8-C7-C11   121.9
C7-C8-C9    115.1
C8-C9-Cl10  110.8

## OCC[C@@H]1C[C@@H]2[C@@H](CN[C@H]2OC(F)(F)F)[C@H]1S

bond     length (Å)
O1-C2    1.420
C2-C3    1.513
C3-C4    1.519
C4-C5    1.533
C5-C6    1.533
C6-C7    1.553
C7-C8    1.533
C8-N9    1.462
N9-C10   1.436
C10-O11  1.439
O11-C12  1.334
C12-F13  1.341
C12-F14  1.343
C12-F15  1.319
C7-C16   1.533
C16-S17  1.816
C16-C4   1.533
C10-C6   1.526
O1-H18   0.958
C2-H19   1.094
C2-H20   1.095
C3-H21   1.093
C3-H22   1.091
C4-H23   1.098
C5-H24   1.092
C5-H25   1.090
C6-H26   1.087
C7-H27   1.088
C8-H28   1.097
C8-H29   1.087
N9-H30   1.011
C10-H31  1.098
C16-H32  1.092
S17-H33  1.338

angle      value (degrees)
O1-C2-C3   107.6
C2-C3-C4   112.5
C3-C4-C5   114.8
C3-C4-C16  114.2
C5-C4-C16  101.2
C4-C5-C6   105.0
C5-C6-C7   106.2
C5-C6-C10  113.9
C7-C6-C10  104.2
C6-C7-C8   103.8
C6-C7-C16  104.6
C8-C7-C16  115.6
C7-C8-N9   102.8
C8-N9-C10  104.8

## OCC[C@@H]1C[C@@H]2[C@H](CN[C@@H]2OC(F)(F)F)[C@H]1S

bond     length (Å)
O1-C2    1.416
C2-C3    1.522
C3-C4    1.525
C4-C5    1.564
C5-C6    1.517
C6-C7    1.521
C7-C8    1.517
C8-N9    1.484
N9-C10   1.425
C10-O11  1.478
O11-C12  1.332
C12-F13  1.342
C12-F14  1.323
C12-F15  1.342
C7-C16   1.512
C16-S17  1.815
C16-C4   1.563
C10-C6   1.513
O1-H18   0.963
C2-H19   1.095
C2-H20   1.089
C3-H21   1.092
C3-H22   1.096
C4-H23   1.091
C5-H24   1.089
C5-H25   1.089
C6-H26   1.096
C7-H27   1.095
C8-H28   1.088
C8-H29   1.092
N9-H30   1.006
C10-H31  1.087
C16-H32  1.094
S17-H33  1.339

angle      value (degrees)
O1-C2-C3   112.7
C2-C3-C4   114.5
C3-C4-C5   112.0
C3-C4-C16  113.0
C5-C4-C16  105.9
C4-C5-C6   102.4
C5-C6-C7   102.6
C5-C6-C10  127.9
C7-C6-C10  100.5
C6-C7-C8   102.8
C6-C7-C16  101.2
C8-C7-C16  126.8
C7-C8-N9   102.1
C8-N9-C10  111.7